# Molecules in contact, calculated (gas phase, best geometry found, against the relaxed molecules far apart, ±0.004 eV)

pair: interaction energy (eV); closest contact
C/C(C=O)=N/O with Clc1ccccc1: -0.211; H···C 3.01 Å
C[Si](C)(C)C=N with N#Cc1ccccc1: -0.276; N···H 2.35 Å
N#CCO with Nc1ccccc1: -0.478; H···N 1.93 Å